Calculated reaction energies (gas phase, 298.15 K, ±3 kJ/mol):

{"reaction": "NCCC=CC(=O)OO + chlorine (ClCl) -> NC(Cl)CC=CC(=O)OO + hydrogen chloride (Cl)", "type": "chlorination of a saturated carbon", "heat_of_reaction_kj_per_mol": -145.6, "gibbs_energy_of_reaction_kj_per_mol": -142.8}
{"reaction": "NCCC=CC(=O)OO + water (O) -> NCCC(O)CC(=O)OO", "type": "addition of water to the C=C bond", "heat_of_reaction_kj_per_mol": -40.5, "gibbs_energy_of_reaction_kj_per_mol": 7.1}
{"reaction": "NCCC=CC(=O)OO + water (O) -> NCCCC(O)C(=O)OO", "type": "addition of water to the C=C bond", "heat_of_reaction_kj_per_mol": -29.6, "gibbs_energy_of_reaction_kj_per_mol": 21.3}
{"reaction": "NCCC=CC(=O)OO + chlorine (ClCl) -> NCC(Cl)C=CC(=O)OO + hydrogen chloride (Cl)", "type": "chlorination of a saturated carbon", "heat_of_reaction_kj_per_mol": -122.0, "gibbs_energy_of_reaction_kj_per_mol": -119.6}